Isomers, computed (isolated molecules, 298.15 K)

C6H12FNO (±1.7 kJ/mol):

isomer	relative enthalpy (kJ/mol)
CC(=O)NCCCCF	0
CN(C)[C@H](C=O)CCF	136
C/N=C(\CCF)COC	173
C/N=C(/CF)CCOC	174

C7H14BNO2 (±0.9 kJ/mol):

isomer	relative enthalpy (kJ/mol)
C/N=C(\CC1CCC1)B(O)O	0
C/N=C(/CC1CCC1)B(O)O	20

C8H16F3N (±2 kJ/mol):

isomer	relative enthalpy (kJ/mol)
CC(C)(C)C[C@H](N)CC(F)(F)F	0
CC(C)(C)[C@H](CN)CC(F)(F)F	13
CC[C@H](CCC(F)(F)F)N(C)C	56
CN(C)CCCCCC(F)(F)F	59

C15H21NOSi (±1.2 kJ/mol):

isomer	relative enthalpy (kJ/mol)
C[Si](C)(C)NC(=O)/C(=C/C1CC1)c1ccccc1	0
C[Si](C)(C)NC(=O)/C(=C\C1CC1)c1ccccc1	8

C8H17NO2Si (±0.9 kJ/mol):

isomer	relative enthalpy (kJ/mol)
CCCC(=O)O/N=C\[Si](C)(C)C	0
CCCC(=O)O/N=C/[Si](C)(C)C	0

C9H11N3OS (±3 kJ/mol):

isomer	relative enthalpy (kJ/mol)
O=C(Nc1cccnc1)N[C@H]1CCS1	0
c1nnc2c(n1)O[C@H]1CCSCC[C@H]21	101

C10H11N3O3 (±3 kJ/mol):

isomer	relative enthalpy (kJ/mol)
COC(=O)c1ncnc2c1CC[C@H]2C(N)=O	0
COC(=O)c1c[nH]cc1CCc1nnco1	134
O=C(Cc1ccn(CCO)n1)c1ccno1	298

C6H11NO (±0.8 kJ/mol):

isomer	relative enthalpy (kJ/mol)
C/N=C(\C)C[C@H]1CO1	0
C/N=C(/C)C[C@H]1CO1	4